Conformers of CCCOc1ccc2c(c1O)CCOCC2, calculated (isolated molecules, atoms numbered as in the SMILES, hydrogens last, machine-learned potential, ±0.004 eV)

conformer: shape | ΔE (eV)
1: C1-C2-C3-O4 -63°; C2-C3-O4-C5 179°; C3-O4-C5-C6 1°; C9-C10-O11-H26 179° | 0.000
2: C1-C2-C3-O4 63°; C2-C3-O4-C5 -179°; C3-O4-C5-C6 -2°; C9-C10-O11-H26 -180° | 0.000
3: C1-C2-C3-O4 -179°; C2-C3-O4-C5 -180°; C3-O4-C5-C6 1°; C9-C10-O11-H26 -179° | 0.002
4: C1-C2-C3-O4 59°; C2-C3-O4-C5 73°; C3-O4-C5-C6 13°; C9-C10-O11-H26 179° | 0.034